# Bonds broken and formed (computed, gas phase, 298.15 K, bond dissociation enthalpies in kcal/mol, machine-learned potential, ±0.5 kcal/mol)

COCCOCOCc1ccncc1 + hydrogen chloride, Cl → COC(Cl)COCOCc1ccncc1 + hydrogen, [H][H]; broken C-H in COCCOCOCc1ccncc1 94.0, Cl-H in hydrogen chloride, Cl 103.0; formed C-Cl in COC(Cl)COCOCc1ccncc1 81.9, H-H in hydrogen, [H][H] 104.1; ΔH 197.0 - 186.0 = 11.0 kcal/mol

COCOCBr + chlorine, ClCl → hydrogen chloride, Cl + ClCOCOCBr; broken H-C in COCOCBr 97.5, Cl-Cl in chlorine, ClCl 57.8; formed H-Cl in hydrogen chloride, Cl 103.0, C-Cl in ClCOCOCBr 83.3; ΔH 155.3 - 186.3 = -31.0 kcal/mol